Tautomeric equilibria (calculated, isolated molecules, 298.15 K, machine-learned potential, ±2 kJ/mol)

| tautomer A | tautomer B | ΔH (A to B) (kJ/mol) | ΔG (A to B) (kJ/mol) | B at equilibrium (%) |
| --- | --- | --- | --- | --- |
| O=C(Nc1ccccc1)C1CCOCO1 | OC(=Nc1ccccc1)C1CCOCO1 | 62.1 | 60.7 | <1 |
| O=C(Nc1ccccc1)C1CCOCO1 | OC(Nc1ccccc1)=C1CCOCO1 | 102.7 | 101.2 | <1 |
| CC(=O)Nc1ncc(Cl)cn1 | CC(=O)N=c1ncc(Cl)c[nH]1 | 52.2 | 52.4 | <1 |
| CC(=O)Nc1ncc(Cl)cn1 | CC(O)=Nc1ncc(Cl)cn1 | 32.7 | 33.6 | <1 |
| CC(=O)Nc1ncc(Cl)cn1 | C=C(O)Nc1ncc(Cl)cn1 | 74.4 | 76.2 | <1 |
| CC(=O)Nc1ncc(Cl)cn1 | C=C(O)N=c1ncc(Cl)c[nH]1 | 148.7 | 150.4 | <1 |